**Bond dissociation enthalpies, computed (isolated molecules, 298.15 K, ±0.6 kcal/mol)**

CS(=O)(=O)c1cncnc1:

bond	radicals formed	bond dissociation enthalpy (kcal/mol)
C-S	methyl radical ([CH3]) + O=[S](=O)c1cncnc1	72.7
C-S	C[S](=O)=O + [c]1cncnc1	81.1
C-H	[CH2]S(=O)(=O)c1cncnc1 + hydrogen atom ([H])	104.5
C-H	CS(=O)(=O)c1[c]ncnc1 + hydrogen atom ([H])	107.9
C-H	CS(=O)(=O)c1cn[c]nc1 + hydrogen atom ([H])	109.5

CS(=O)(=O)c1ncc(-c2ccccc2)cn1:

bond	radicals formed	bond dissociation enthalpy (kcal/mol)
C-S	methyl radical ([CH3]) + O=[S](=O)c1ncc(-c2ccccc2)cn1	73.9
C-S	C[S](=O)=O + [c]1ncc(-c2ccccc2)cn1	74.2
C-H	[CH2]S(=O)(=O)c1ncc(-c2ccccc2)cn1 + hydrogen atom ([H])	104.9
C-H	CS(=O)(=O)c1n[c]c(-c2ccccc2)cn1 + hydrogen atom ([H])	107.3
C-H	CS(=O)(=O)c1ncc(-c2[c]cccc2)cn1 + hydrogen atom ([H])	112.8
C-H	CS(=O)(=O)c1ncc(-c2c[c]ccc2)cn1 + hydrogen atom ([H])	113.2
C-H	CS(=O)(=O)c1ncc(-c2cc[c]cc2)cn1 + hydrogen atom ([H])	113.3
C-C	CS(=O)(=O)c1nc[c]cn1 + phenyl radical ([c]1ccccc1)	120.6

CS(=O)(=O)c1ncc(C#N)cn1:

bond	radicals formed	bond dissociation enthalpy (kcal/mol)
C-S	C[S](=O)=O + N#Cc1cn[c]nc1	72.8
C-S	methyl radical ([CH3]) + N#Cc1cnc([S](=O)=O)nc1	74.8
C-H	[CH2]S(=O)(=O)c1ncc(C#N)cn1 + hydrogen atom ([H])	105.2
C-H	CS(=O)(=O)c1n[c]c(C#N)cn1 + hydrogen atom ([H])	109.2
C-C	CS(=O)(=O)c1nc[c]cn1 + [C]#N	131.3

CS(=O)(=O)c1ncc(C(F)(F)F)cn1:

bond	radicals formed	bond dissociation enthalpy (kcal/mol)
C-S	C[S](=O)=O + FC(F)(F)c1cn[c]nc1	72.9
C-S	methyl radical ([CH3]) + O=[S](=O)c1ncc(C(F)(F)F)cn1	74.6
C-H	[CH2]S(=O)(=O)c1ncc(C(F)(F)F)cn1 + hydrogen atom ([H])	105.2
C-H	CS(=O)(=O)c1n[c]c(C(F)(F)F)cn1 + hydrogen atom ([H])	108.7
C-C	CS(=O)(=O)c1nc[c]cn1 + F[C](F)F	108.8
C-F	CS(=O)(=O)c1ncc([C](F)F)cn1 + fluorine atom ([F])	117.6